Electron affinities of radicals, calculated (gas phase, 298.15 K, ±0.5 kcal/mol)

| radical | anion | electron affinity (kcal/mol) |
| --- | --- | --- |
| C=C(C)[CH]C(=O)OCC | C=C(C)[CH-]C(=O)OCC | 40.6 |
| C=C(C)[CH]C(=O)OCCF | C=C(C)[CH-]C(=O)OCCF | 44.3 |
| C=C(C)COC(=O)[CH]C#CC | C=C(C)COC(=O)[CH-]C#CC | 44.9 |
| C=C(C)COC(=O)[CH]C(=O)O | C=C(C)COC(=O)[CH-]C(=O)O | 72.5 |
| C=C(C)COC(=O)CC([O])=O | C=C(C)COC(=O)CC(=O)[O-] | 90.5 |
| C=C(C)COC(=O)[CH]CO | C=C(C)COC(=O)[CH-]CO | 48.5 |
| C=C(C)COC(=O)CC[O] | C=C(C)COC(=O)CC[O-] | 54.3 |
| C=C[CH]C(=O)OCB(O)O | C=C[CH-]C(=O)OCB(O)O | 47.2 |
| C=CCC(=O)OCB([O])O | C=CCC(=O)OCB([O-])O | 79.6 |
| C=C[CH]C(=O)OCC | C=C[CH-]C(=O)OCC | 41.1 |
| C=C[CH]C(=O)OCC(=O)O | C=C[CH-]C(=O)OCC(=O)O | 60.5 |
| C=CCC(=O)O[CH]C(=O)O | C=CCC(=O)O[CH-]C(=O)O | 44.1 |
| C=CCC(=O)OCC([O])=O | C=CCC(=O)OCC(=O)[O-] | 89.7 |
| C=C[CH]C(=O)OCC(=O)OC | C=C[CH-]C(=O)OCC(=O)OC | 44.8 |
| C=CCC(=O)O[CH]C(=O)OC | C=CCC(=O)O[CH-]C(=O)OC | 40.0 |
| C=C[CH]C(=O)OCC(C)(C)C | C=C[CH-]C(=O)OCC(C)(C)C | 41.4 |
| C=C[CH]C(=O)OCC(C)=O | C=C[CH-]C(=O)OCC(C)=O | 48.8 |
| C=CCC(=O)O[CH]C(C)=O | C=CCC(=O)O[CH-]C(C)=O | 45.0 |
| [CH2]C(=O)COC(=O)CC=C | C=CCC(=O)OCC([CH2-])=O | 50.7 |
| C=C[CH]C(=O)OCC(F)(F)F | C=C[CH-]C(=O)OCC(F)(F)F | 50.5 |